## Conformers of CC(=O)NCOCCF (computed, gas phase, atoms numbered as in the SMILES, hydrogens last, from a machine-learned potential, ±0.4 kJ/mol)

| conformer | shape | energy above the lowest (kJ/mol) |
| --- | --- | --- |
| 1 | C1-C2-N4-C5 -173°; C2-N4-C5-O6 102°; N4-C5-O6-C7 -73°; C5-O6-C7-C8 163°; O6-C7-C8-F9 -72° | 0.0 |
| 2 | C1-C2-N4-C5 179°; C2-N4-C5-O6 90°; N4-C5-O6-C7 53°; C5-O6-C7-C8 59°; O6-C7-C8-F9 -79° | 5.7 |
| 3 | C1-C2-N4-C5 -12°; C2-N4-C5-O6 -71°; N4-C5-O6-C7 -54°; C5-O6-C7-C8 -64°; O6-C7-C8-F9 77° | 6.6 |
| 4 | C1-C2-N4-C5 13°; C2-N4-C5-O6 70°; N4-C5-O6-C7 67°; C5-O6-C7-C8 173°; O6-C7-C8-F9 -70° | 8.7 |
| 5 | C1-C2-N4-C5 16°; C2-N4-C5-O6 77°; N4-C5-O6-C7 166°; C5-O6-C7-C8 81°; O6-C7-C8-F9 -71° | 11.7 |

19
CC(=O)NCOCCF conformer 1, 0.0 kJ/mol
C 2.149 -1.609 1.131
C 0.768 -1.548 0.528
O -0.222 -1.974 1.094
N 0.715 -0.970 -0.711
C -0.521 -0.687 -1.386
O -0.889 0.668 -1.306
C -1.349 1.046 -0.022
C -1.305 2.542 0.076
F 0.010 2.974 0.164
H 2.514 -0.600 1.319
H 2.098 -2.154 2.067
H 2.846 -2.102 0.456
H 1.552 -0.546 -1.072
H -0.414 -0.894 -2.447
H -1.278 -1.336 -0.946
H -2.377 0.701 0.128
H -0.727 0.612 0.763
H -1.746 3.000 -0.808
H -1.827 2.878 0.971

19
CC(=O)NCOCCF conformer 2, 5.7 kJ/mol
C -1.254 -1.080 2.517
C 0.063 -0.683 1.898
O 1.126 -1.101 2.309
N -0.026 0.208 0.864
C 1.132 0.707 0.188
O 1.530 -0.064 -0.932
C 0.523 -0.312 -1.885
C -0.096 0.922 -2.491
F -1.036 1.477 -1.616
H -1.382 -0.522 3.443
H -1.214 -2.137 2.764
H -2.105 -0.884 1.868
H -0.929 0.525 0.562
H 0.932 1.735 -0.114
H 1.973 0.666 0.871
H -0.272 -0.934 -1.464
H 1.009 -0.877 -2.679
H 0.652 1.686 -2.695
H -0.628 0.667 -3.407

19
CC(=O)NCOCCF conformer 3, 6.6 kJ/mol
C 0.925 -1.548 2.004
C 0.521 -1.910 0.598
O 0.081 -3.003 0.300
N 0.697 -0.940 -0.357
C 0.987 0.434 -0.097
O -0.095 1.175 0.452
C -1.299 1.115 -0.285
C -1.219 1.713 -1.665
F -0.563 0.842 -2.537
H 0.681 -2.383 2.650
H 0.406 -0.651 2.337
H 1.997 -1.356 2.053
H 0.355 -1.186 -1.272
H 1.321 0.880 -1.032
H 1.776 0.522 0.644
H -1.661 0.085 -0.363
H -2.022 1.686 0.295
H -2.221 1.873 -2.063
H -0.667 2.652 -1.660

19
CC(=O)NCOCCF conformer 4, 8.7 kJ/mol
C 0.407 1.189 2.289
C 1.233 0.014 1.835
O 2.419 -0.091 2.074
N 0.568 -0.969 1.142
C -0.753 -0.847 0.600
O -0.857 0.031 -0.497
C -0.176 -0.432 -1.644
C -0.496 0.480 -2.790
F -1.814 0.318 -3.178
H -0.089 1.663 1.444
H -0.360 0.866 2.993
H 1.068 1.895 2.779
H 1.167 -1.706 0.810
H -1.085 -1.848 0.313
H -1.431 -0.448 1.348
H -0.490 -1.453 -1.888
H 0.908 -0.429 -1.483
H -0.357 1.520 -2.500
H 0.137 0.245 -3.646